Computed geometry (gas phase, Å, at the energy minimum)

**CCN(NCO)c1nc(NC(=O)Nc2ncc(B(O)O)nn2)n[nH]1, C9H15BN10O4**

Rotational constants (GHz): 0.431, 0.089, 0.075

39
CCN(NCO)c1nc(NC(=O)Nc2ncc(B(O)O)nn2)n[nH]1
C 2.525 -2.523 -0.581
C 3.324 -1.452 0.137
N 2.904 -1.300 1.535
N 3.900 -1.166 2.522
C 4.516 -2.437 2.852
O 3.691 -3.215 3.667
C 1.815 -0.498 1.766
N 0.905 -0.167 0.868
C 0.040 0.584 1.614
N -1.072 1.103 0.970
C -2.007 1.909 1.534
O -2.034 2.303 2.673
N -3.047 2.310 0.662
C -3.313 2.056 -0.651
N -4.442 2.632 -1.116
C -4.700 2.387 -2.381
C -3.856 1.588 -3.174
B -4.082 1.250 -4.689
O -5.184 1.752 -5.302
O -3.189 0.481 -5.354
N -2.760 1.061 -2.630
N -2.475 1.288 -1.356
N 0.343 0.747 2.880
N 1.510 0.027 2.959
H 2.645 -3.483 -0.082
H 1.471 -2.260 -0.589
H 2.868 -2.616 -1.611
H 3.229 -0.494 -0.380
H 4.379 -1.723 0.163
H 4.607 -0.501 2.220
H 5.467 -2.194 3.336
H 4.711 -3.050 1.970
H 3.471 -2.696 4.444
H -1.178 0.869 -0.012
H -3.722 2.900 1.123
H -5.595 2.826 -2.802
H -5.238 1.495 -6.225
H -2.476 0.214 -4.764
H 2.047 -0.006 3.804

**NC(=O)C/C=C\c1cccc(F)c1, C10H10FNO**

Rotational constants (GHz): 1.947, 0.375, 0.338

23
NC(=O)C/C=C\c1cccc(F)c1
N 1.213 2.769 0.461
C 0.388 2.546 1.517
O -0.240 3.433 2.058
C 0.250 1.091 1.955
C 1.347 0.166 1.530
C 1.308 -0.736 0.538
C 0.191 -1.022 -0.377
C -0.635 -0.028 -0.914
C -1.675 -0.363 -1.773
C -1.915 -1.687 -2.120
C -1.079 -2.655 -1.594
F -1.289 -3.939 -1.924
C -0.033 -2.353 -0.745
H 1.352 3.717 0.163
H 1.790 2.038 0.091
H -0.717 0.750 1.584
H 0.184 1.120 3.041
H 2.260 0.217 2.112
H 2.177 -1.373 0.413
H -0.449 1.011 -0.688
H -2.301 0.417 -2.182
H -2.717 -1.970 -2.784
H 0.590 -3.150 -0.364

**NNc1ccccc1CC(=O)c1nsc2ccncc12, C14H12N4OS**

Rotational constants (GHz): 0.564, 0.197, 0.170

32
NNc1ccccc1CC(=O)c1nsc2ccncc12
N 1.096 3.996 0.021
N 1.549 2.658 0.099
C 1.148 1.945 1.234
C 0.576 2.577 2.340
C 0.237 1.844 3.470
C 0.458 0.472 3.520
C 1.032 -0.157 2.423
C 1.390 0.560 1.285
C 2.036 -0.149 0.114
C 0.997 -0.338 -0.961
O 0.799 0.494 -1.830
C 0.140 -1.556 -0.901
N 0.447 -2.512 -0.056
S -0.627 -3.764 -0.154
C -1.585 -3.036 -1.383
C -2.738 -3.481 -2.035
C -3.269 -2.636 -2.988
N -2.755 -1.431 -3.322
C -1.664 -1.019 -2.700
C -1.029 -1.792 -1.708
H 1.818 4.538 -0.430
H 0.257 4.052 -0.546
H 1.433 2.139 -0.761
H 0.406 3.641 2.298
H -0.206 2.352 4.314
H 0.194 -0.097 4.399
H 1.217 -1.223 2.440
H 2.846 0.450 -0.302
H 2.417 -1.113 0.439
H -3.198 -4.432 -1.814
H -4.161 -2.925 -3.526
H -1.262 -0.057 -2.979

**C(=N/c1ccnnc1)/[C@]12CCC[C@@H]1CNCN2, C12H17N5**

Rotational constants (GHz): 0.926, 0.349, 0.296

34
C(=N/c1ccnnc1)/[C@]12CCC[C@@H]1CNCN2
C 0.200 0.681 -1.048
N -0.822 1.435 -1.133
C -1.711 1.680 -0.088
C -3.025 1.248 -0.131
C -3.844 1.609 0.932
N -3.456 2.358 1.964
N -2.207 2.823 1.976
C -1.372 2.507 0.994
C 0.716 -0.159 0.123
C 1.833 0.639 0.810
C 3.019 0.547 -0.178
C 2.771 -0.722 -1.039
C 1.532 -1.351 -0.409
C 0.642 -2.311 -1.177
N -0.480 -2.742 -0.336
C -1.185 -1.617 0.240
N -0.306 -0.708 0.992
H 0.809 0.654 -1.949
H -3.394 0.649 -0.951
H -4.874 1.283 0.971
H -0.382 2.938 1.067
H 1.559 1.667 1.044
H 2.058 0.127 1.745
H 3.062 1.435 -0.808
H 3.964 0.493 0.356
H 2.604 -0.461 -2.085
H 3.617 -1.406 -1.018
H 1.851 -1.872 0.500
H 1.189 -3.194 -1.507
H 0.233 -1.831 -2.071
H -0.116 -3.312 0.419
H -1.948 -1.986 0.922
H -1.689 -1.105 -0.589
H -0.846 0.005 1.462

**C(=N\c1ccnnc1)/[C@]12CCC[C@@H]1CNCN2, C12H17N5**

Rotational constants (GHz): 0.885, 0.287, 0.259

34
C(=N\c1ccnnc1)/[C@]12CCC[C@@H]1CNCN2
C -0.464 -0.361 -0.521
N -0.753 -0.467 0.714
C -1.947 -1.125 1.045
C -2.843 -0.573 1.939
C -3.990 -1.309 2.215
N -4.257 -2.507 1.696
N -3.374 -3.056 0.864
C -2.266 -2.395 0.549
C 0.829 0.203 -1.057
C 1.706 -1.003 -1.415
C 2.282 -1.441 -0.051
C 2.250 -0.185 0.869
C 1.726 0.921 -0.042
C 1.047 2.171 0.490
N 0.636 3.032 -0.628
C -0.122 2.315 -1.641
N 0.454 1.068 -2.169
H -1.145 -0.707 -1.307
H -2.663 0.391 2.391
H -4.744 -0.930 2.890
H -1.587 -2.911 -0.117
H 1.163 -1.795 -1.929
H 2.499 -0.657 -2.083
H 3.288 -1.840 -0.163
H 1.670 -2.233 0.377
H 3.236 0.057 1.262
H 1.581 -0.345 1.711
H 2.574 1.269 -0.648
H 1.707 2.743 1.142
H 0.161 1.906 1.067
H 1.459 3.442 -1.052
H -1.089 2.058 -1.203
H -0.304 2.986 -2.478
H 1.282 1.279 -2.715

**CCC[C@H](Br)c1ccc(C)cc1, C11H15Br**

Rotational constants (GHz): 0.789, 0.420, 0.310

27
CCC[C@H](Br)c1ccc(C)cc1
C -0.531 -1.428 -3.492
C -0.033 -1.412 -2.054
C -1.129 -1.811 -1.072
C -0.627 -1.815 0.362
Br -2.062 -2.494 1.533
C -0.159 -0.482 0.859
C -0.994 0.636 0.835
C -0.528 1.872 1.255
C 0.783 2.032 1.714
C 1.269 3.369 2.196
C 1.611 0.914 1.736
C 1.145 -0.329 1.317
H 0.253 -1.128 -4.186
H -1.370 -0.742 -3.618
H -0.870 -2.423 -3.778
H 0.814 -2.096 -1.948
H 0.337 -0.417 -1.800
H -1.973 -1.123 -1.158
H -1.505 -2.806 -1.318
H 0.166 -2.551 0.482
H -2.018 0.533 0.500
H -1.189 2.728 1.230
H 2.353 3.435 2.142
H 0.976 3.535 3.234
H 0.846 4.177 1.602
H 2.630 1.013 2.085
H 1.806 -1.187 1.342